Electron affinities of radicals, computed (isolated molecules, 298.15 K, ±0.5 kcal/mol)

radical: anion; electron affinity (kcal/mol)
COC(=O)[CH]OC(=O)C(N)Br: COC(=O)[CH-]OC(=O)C(N)Br; 51.3
COC(=O)COC(=O)[C](N)Br: COC(=O)COC(=O)[C-](N)Br; 39.0
O=C1C=C(c2ccc([N+](=O)[O-])cc2)[N]C(=O)N1: O=c1cc(-c2ccc([N+](=O)[O-])cc2)[n-]c(=O)[nH]1; 91.2
O=C1C=C(c2ccc([N+](=O)[O-])cc2)NC(=O)[N]1: O=c1cc(-c2ccc([N+](=O)[O-])cc2)[nH]c(=O)[n-]1; 97.8
C=CCC=CC[O]: C=CCC=CC[O-]; 46.1
C=CCC=CC(=O)[CH]SC: C=CCC=CC(=O)[CH-]SC; 45.6